Molecules in contact (calculated, isolated molecules, best geometry found, against the relaxed molecules far apart, machine-learned potential, ±0.4 kJ/mol):

pair                           energy gained on contact (kJ/mol)
[SiH3]C[P@@H]CCl with CC(N)=O  32.6

22
[SiH3]C[P@@H]CCl and CC(N)=O, energy gained on contact 32.6 kJ/mol
Si 0.8755 2.6817 1.3252
C 0.3074 0.9382 1.6787
P -1.3714 0.6036 1.0325
C -1.7199 -1.0617 1.7237
Cl -1.4996 -1.2134 3.4935
H 2.2281 2.9013 1.8730
H 0.9068 2.9173 -0.1332
H -0.0503 3.6585 1.9347
H 0.3575 0.7303 2.7488
H 0.9710 0.2404 1.1612
H -2.1216 1.3504 1.9663
H -1.0474 -1.7685 1.2446
H -2.7502 -1.3340 1.5093
C 1.2553 -1.8889 -2.8610
C 0.4582 -1.1748 -1.7984
N -0.3784 -0.2035 -2.2290
O 0.5621 -1.4654 -0.6158
H 2.3109 -1.8078 -2.6138
H 0.9892 -2.9432 -2.8395
H 1.0855 -1.4954 -3.8602
H -0.4441 0.0392 -3.1975
H -0.9246 0.2959 -1.5431